Relaxed molecules: calculated positions (Å); atoms in the order of the SMILES, hydrogens last

**C=CC[C@@H](O)/C=C\S(C)(=O)=O**

atom x y z
C1 -2.69 -0.90 1.42
C2 -2.21 -0.03 0.53
C3 -2.01 -0.34 -0.92
C4 -0.55 -0.17 -1.35
O5 -0.24 1.19 -1.19
C6 0.32 -1.13 -0.59
C7 1.52 -0.99 -0.03
S8 2.59 0.41 -0.07
C9 1.97 1.49 1.17
O10 2.47 1.07 -1.35
O11 3.87 -0.07 0.34
H12 -2.98 -1.90 1.13
H13 -2.81 -0.64 2.46
H14 -1.93 0.97 0.86
H15 -2.34 -1.35 -1.13
H16 -2.60 0.35 -1.53
H17 -0.49 -0.46 -2.41
H18 0.66 1.34 -1.53
H19 -0.13 -2.12 -0.49
H20 1.99 -1.82 0.49
H21 2.65 2.34 1.19
H22 0.97 1.80 0.89
H23 1.98 0.97 2.12

**O=C(C[C@@H](O)C(F)F)CC(F)(F)F**

atom x y z
O1 0.07 0.65 -1.85
C2 -0.15 0.59 -0.66
C3 -0.66 -0.68 -0.02
C4 0.18 -1.91 -0.41
O5 0.31 -2.09 -1.79
C6 1.55 -1.86 0.25
F7 1.42 -2.00 1.59
F8 2.14 -0.66 0.03
C9 0.07 1.81 0.21
C10 -1.20 2.38 0.77
F11 -2.10 2.63 -0.19
F12 -1.79 1.55 1.65
F13 -0.97 3.53 1.41
H14 -1.68 -0.84 -0.38
H15 -0.69 -0.60 1.06
H16 -0.32 -2.80 -0.01
H17 0.34 -1.21 -2.20
H18 2.21 -2.64 -0.13
H19 0.55 2.58 -0.40
H20 0.72 1.55 1.05

**CC(=O)O[C@@H]1C[C@@H]1/C=C/CCO**

atom x y z
C1 -2.60 -0.26 -1.78
C2 -1.41 0.57 -2.10
O3 -1.06 0.93 -3.20
O4 -0.74 0.92 -0.97
C5 0.39 1.74 -1.18
C6 1.70 1.07 -1.41
C7 1.41 1.70 -0.07
C8 1.12 0.88 1.12
C9 1.42 -0.41 1.28
C10 0.88 -1.25 2.38
C11 -0.30 -2.07 1.85
O12 -1.34 -1.26 1.36
H13 -2.34 -1.05 -1.07
H14 -3.35 0.37 -1.30
H15 -3.01 -0.68 -2.69
H16 0.17 2.67 -1.68
H17 1.68 -0.01 -1.47
H18 2.41 1.55 -2.07
H19 1.89 2.66 0.12
H20 0.54 1.38 1.90
H21 1.99 -0.91 0.50
H22 1.64 -1.93 2.77
H23 0.52 -0.62 3.20
H24 -0.72 -2.68 2.64
H25 0.06 -2.75 1.06
H26 -0.95 -0.56 0.82

**C=CC/C=C\N[C@@H](C=C)CF**

atom x y z
C1 0.94 2.22 -2.15
C2 1.57 1.05 -2.29
C3 2.49 0.45 -1.26
C4 2.00 -0.89 -0.78
C5 0.90 -1.04 -0.03
N6 0.11 0.01 0.44
C7 -1.26 -0.31 0.81
C8 -1.30 -1.26 1.96
C9 -2.05 -2.36 2.00
C10 -1.94 0.98 1.21
F11 -1.88 1.89 0.17
H12 0.27 2.59 -2.91
H13 1.08 2.83 -1.27
H14 1.40 0.46 -3.19
H15 3.48 0.34 -1.69
H16 2.57 1.15 -0.42
H17 2.56 -1.77 -1.04
H18 0.61 -2.02 0.32
H19 0.15 0.82 -0.17
H20 -1.82 -0.74 -0.03
H21 -0.67 -1.00 2.81
H22 -2.67 -2.63 1.15
H23 -2.08 -3.00 2.87
H24 -2.99 0.80 1.44
H25 -1.44 1.42 2.07

**OB(O)[C@@H](c1ccccc1)c1cccs1**

atom x y z
O1 -3.26 -0.38 -0.47
B2 -2.25 0.26 0.17
O3 -2.53 0.77 1.39
C4 -0.81 0.46 -0.53
C5 0.26 0.84 0.48
C6 1.13 -0.09 1.03
C7 2.06 0.28 1.99
C8 2.14 1.60 2.42
C9 1.27 2.55 1.87
C10 0.35 2.17 0.91
C11 -0.42 -0.70 -1.40
C12 -0.71 -2.03 -1.25
C13 -0.11 -2.86 -2.24
C14 0.64 -2.13 -3.13
S15 0.61 -0.46 -2.76
H16 -2.99 -0.75 -1.31
H17 -1.76 1.17 1.80
H18 -0.96 1.33 -1.18
H19 1.08 -1.12 0.70
H20 2.73 -0.46 2.40
H21 2.86 1.90 3.16
H22 1.33 3.58 2.19
H23 -0.31 2.91 0.48
H24 -1.33 -2.41 -0.45
H25 -0.22 -3.93 -2.29
H26 1.19 -2.49 -3.98

**Nc1ccc(CC(=O)[C@@H](O)C(F)(F)F)cc1**

atom x y z
N1 -1.68 0.76 -3.91
C2 -1.13 0.24 -2.73
C3 0.23 0.36 -2.47
C4 0.78 -0.22 -1.33
C5 -0.01 -0.92 -0.43
C6 0.57 -1.52 0.83
C7 0.09 -0.72 2.02
O8 -0.67 -1.18 2.85
C9 0.50 0.75 2.18
O10 -0.22 1.34 3.21
C11 2.00 0.88 2.48
F12 2.32 2.13 2.77
F13 2.36 0.11 3.50
F14 2.73 0.51 1.41
C15 -1.37 -1.04 -0.70
C16 -1.93 -0.47 -1.83
H17 -2.66 0.96 -3.86
H18 -1.16 1.53 -4.30
H19 0.87 0.90 -3.16
H20 1.84 -0.11 -1.14
H21 0.23 -2.54 0.98
H22 1.65 -1.50 0.79
H23 0.33 1.27 1.24
H24 -0.68 0.61 3.65
H25 -2.01 -1.58 -0.01
H26 -2.99 -0.57 -2.03

**CS(=O)(=O)[C@@H](O)[C@H](O)Cc1ccc(Cl)cc1**

atom x y z
C1 -1.65 -2.68 -2.18
S2 -1.66 -2.16 -0.50
O3 -0.65 -2.88 0.22
O4 -3.02 -2.17 -0.03
C5 -1.13 -0.43 -0.58
O6 -1.88 0.27 -1.53
C7 -1.31 0.17 0.82
O8 -2.69 0.42 1.04
C9 -0.59 1.50 0.95
C10 0.90 1.38 0.79
C11 1.53 1.81 -0.38
C12 2.90 1.66 -0.55
C13 3.65 1.07 0.46
Cl14 5.36 0.88 0.25
C15 3.05 0.63 1.63
C16 1.67 0.78 1.78
H17 -2.30 -2.03 -2.75
H18 -0.63 -2.66 -2.55
H19 -2.04 -3.70 -2.17
H20 -0.09 -0.44 -0.88
H21 -2.67 0.57 -1.06
H22 -0.92 -0.54 1.56
H23 -3.15 -0.43 1.03
H24 -0.84 1.90 1.94
H25 -1.00 2.19 0.21
H26 0.94 2.27 -1.16
H27 3.39 2.01 -1.45
H28 3.64 0.17 2.40
H29 1.21 0.44 2.70

**NC(=O)CCCCF**

atom x y z
N1 -1.79 -1.25 0.83
C2 -0.82 -1.65 -0.04
O3 -0.29 -2.75 0.03
C4 -0.46 -0.65 -1.12
C5 0.97 -0.13 -0.90
C6 1.18 0.61 0.42
C7 0.44 1.91 0.55
F8 -0.94 1.70 0.71
H9 -1.96 -1.84 1.63
H10 -2.02 -0.27 0.90
H11 -0.50 -1.18 -2.07
H12 -1.17 0.17 -1.15
H13 1.23 0.53 -1.73
H14 1.64 -0.99 -0.94
H15 0.93 -0.03 1.27
H16 2.24 0.84 0.52
H17 0.55 2.53 -0.34
H18 0.77 2.47 1.42